Calculated enthalpies of isomers (gas phase, 298.15 K, from a machine-learned potential, ±1 kJ/mol):

C8H15NO

{"isomer": "C1C[C@@H]2CCOC[C@H]2CN1", "delta_h_relative_to_the_lowest_isomer_listed_kj_per_mol": 0.0}
{"isomer": "C1C[C@@H]2CCOC[C@@H]2CN1", "delta_h_relative_to_the_lowest_isomer_listed_kj_per_mol": 5.4}

C11H12O2

{"isomer": "O=C(O)/C=C/CCc1ccccc1", "delta_h_relative_to_the_lowest_isomer_listed_kj_per_mol": 0.0}
{"isomer": "O=C(O)/C=C\\CCc1ccccc1", "delta_h_relative_to_the_lowest_isomer_listed_kj_per_mol": 5.6}

C10H10ClNO

{"isomer": "NC(=O)C/C=C/c1cccc(Cl)c1", "delta_h_relative_to_the_lowest_isomer_listed_kj_per_mol": 0.0}
{"isomer": "NC(=O)C/C=C\\c1cccc(Cl)c1", "delta_h_relative_to_the_lowest_isomer_listed_kj_per_mol": 6.7}

C6H12N6S

{"isomer": "C[C@@]1(N)CC[C@@]1(N)Sc1nnn[nH]1", "delta_h_relative_to_the_lowest_isomer_listed_kj_per_mol": 0.0}
{"isomer": "C[C@@]1(N)CC[C@]1(N)Sc1nnn[nH]1", "delta_h_relative_to_the_lowest_isomer_listed_kj_per_mol": 8.2}

C10H11NO2S

{"isomer": "C[S@@](=O)[C@H]1NC(=O)[C@@H]1c1ccccc1", "delta_h_relative_to_the_lowest_isomer_listed_kj_per_mol": 0.0}
{"isomer": "C[S@@](=O)[C@@H]1NC(=O)[C@H]1c1ccccc1", "delta_h_relative_to_the_lowest_isomer_listed_kj_per_mol": 0.6}
{"isomer": "C[S@@](=O)[C@@H]1NC(=O)[C@@H]1c1ccccc1", "delta_h_relative_to_the_lowest_isomer_listed_kj_per_mol": 1.6}
{"isomer": "C[S@@](=O)[C@H]1NC(=O)[C@H]1c1ccccc1", "delta_h_relative_to_the_lowest_isomer_listed_kj_per_mol": 5.0}

C4H7F3O2Si

{"isomer": "O/C(=C\\[SiH3])COC(F)(F)F", "delta_h_relative_to_the_lowest_isomer_listed_kj_per_mol": 0.0}
{"isomer": "O/C(=C/[SiH3])COC(F)(F)F", "delta_h_relative_to_the_lowest_isomer_listed_kj_per_mol": 7.1}